Electron affinities of radicals (calculated, gas phase, 298.15 K, from a machine-learned potential, ±0.5 kcal/mol):

radical: anion; electron affinity (kcal/mol)
N#C[CH]NC(=O)CBr: N#C[CH-]NC(=O)CBr; 43.7
N#CCNC(=O)[CH]Br: N#CCNC(=O)[CH-]Br; 53.1
N#CCC(=O)NC[S]: N#CCC(=O)NC[S-]; 65.2
N#C[CH]C(=O)NCS: N#C[CH-]C(=O)NCS; 67.5
N#C[CH]C(=O)NC[N+](=O)[O-]: N#C[CH-]C(=O)NC[N+](=O)[O-]; 74.0
N#CCC(=O)[N]CS: N#CCC(=O)[N-]CS; 83.6
N#CC[N]C(=O)CBr: N#CC[N-]C(=O)CBr; 87.0
N#CCC(=O)[N]C[N+](=O)[O-]: N#CCC(=O)[N-]C[N+](=O)[O-]; 94.1